Calculated electron affinities of radicals (gas phase, 298.15 K, machine-learned potential, ±0.6 kcal/mol):

radical: anion, electron affinity (kcal/mol)
- CCCC=CC(=O)[CH]F: CCCC=CC(=O)[CH-]F, 42.3
- [CH2]C(=O)Oc1nc(C2CC2)c[nH]1: [CH2-]C(=O)Oc1nc(C2CC2)c[nH]1, 58.7
- CC(=O)OC1=NC(C2CC2)=C[N]1: CC(=O)Oc1nc(C2CC2)c[n-]1, 64.0
- C#CCC([O])C(O)Oc1ccccc1: C#CCC([O-])C(O)Oc1ccccc1, 74.1
- C#CCC(O)C([O])Oc1ccccc1: C#CCC(O)C([O-])Oc1ccccc1, 78.2
- [C]#CCC(O)C(O)Oc1ccccc1: [C-]#CCC(O)C(O)Oc1ccccc1, 81.7